# Vibrations, computed (isolated molecules, harmonic)

## Fc1ccc(-c2ccc(F)cc2)cc1, C12H8F2

Harmonic vibrations (cm^-1): 58, 66, 88, 174, 254, 261, 358, 393, 421, 426, 428, 460, 523, 524, 551, 640, 648, 668, 722, 744, 824, 830, 831, 841, 850, 867, 956, 965, 978, 980, 1027, 1035, 1042, 1114, 1114, 1176, 1181, 1264, 1270, 1287, 1311, 1318, 1327, 1330, 1423, 1455, 1537, 1568, 1629, 1645, 1657, 1662, 3188, 3188, 3192, 3192, 3217, 3217, 3217, 3218
Zero-point energy: 103.4 kcal/mol
Entropy at 298.15 K (vibrations below 60 cm^-1 counted as 60): 417.8 J/(mol K)
Rotational constants (GHz): 2.868, 0.286, 0.266

## NC(=O)c1ccc(-c2ccncc2)cc1, C12H10N2O

Harmonic vibrations (cm^-1): 48, 52, 77, 92, 155, 212, 244, 288, 379, 386, 389, 415, 437, 467, 530, 545, 572, 618, 643, 677, 704, 717, 755, 779, 802, 833, 858, 883, 886, 978, 982, 1002, 1004, 1009, 1032, 1052, 1092, 1096, 1108, 1132, 1151, 1205, 1243, 1248, 1308, 1322, 1336, 1360, 1383, 1428, 1448, 1524, 1557, 1591, 1620, 1628, 1645, 1663, 1759, 3173, 3175, 3182, 3189, 3197, 3199, 3200, 3213, 3598, 3729
Zero-point energy: 123.2 kcal/mol
Entropy at 298.15 K (vibrations below 60 cm^-1 counted as 60): 459.1 J/(mol K)
Rotational constants (GHz): 2.361, 0.256, 0.238